Computed effects of one substituent (isolated molecules, 298.15 K, from a machine-learned potential, ±0.02 eV)

Bond dissociation enthalpy:

substituent,molecule,product,bond dissociation enthalpy (eV)
phenyl,CS(=O)(=O)c1cccc(NCc2ccccc2)c1,CS(=O)(=O)c1c[c]cc(NCc2ccccc2)c1 + [H],4.890
dimethylamino,CN(C)CNc1cccc(S(C)(=O)=O)c1,CN(C)CNc1c[c]cc(S(C)(=O)=O)c1 + [H],4.890
ethyl,CCCNc1cccc(S(C)(=O)=O)c1,CCCNc1c[c]cc(S(C)(=O)=O)c1 + [H],4.891
hydroxymethyl,CS(=O)(=O)c1cccc(NCCO)c1,CS(=O)(=O)c1c[c]cc(NCCO)c1 + [H],4.891
methoxy,COCNc1cccc(S(C)(=O)=O)c1,COCNc1c[c]cc(S(C)(=O)=O)c1 + [H],4.892
amino,CS(=O)(=O)c1cccc(NCN)c1,CS(=O)(=O)c1c[c]cc(NCN)c1 + [H],4.892
H,CNc1cccc(S(C)(=O)=O)c1,CNc1c[c]cc(S(C)(=O)=O)c1 + [H],4.893
hydroxy,CS(=O)(=O)c1cccc(NCO)c1,CS(=O)(=O)c1c[c]cc(NCO)c1 + [H],4.896
methylthio,CSCNc1cccc(S(C)(=O)=O)c1,CSCNc1c[c]cc(S(C)(=O)=O)c1 + [H],4.897
acetoxy,CC(=O)OCNc1cccc(S(C)(=O)=O)c1,CC(=O)OCNc1c[c]cc(S(C)(=O)=O)c1 + [H],4.901
fluoro,CS(=O)(=O)c1cccc(NCF)c1,CS(=O)(=O)c1c[c]cc(NCF)c1 + [H],4.905
bromo,CS(=O)(=O)c1cccc(NCBr)c1,CS(=O)(=O)c1c[c]cc(NCBr)c1 + [H],4.910

substituent,molecule,product,bond dissociation enthalpy (eV)
tert-butyl,CC(C)(C)CC(Cl)C=O,CC(C)(C)C[C](Cl)C=O + [H],3.624
4-chlorophenyl,O=CC(Cl)Cc1ccc(Cl)cc1,O=C[C](Cl)Cc1ccc(Cl)cc1 + [H],3.689
H,CC(Cl)C=O,C[C](Cl)C=O + [H],3.693
4-cyanophenyl,N#Cc1ccc(CC(Cl)C=O)cc1,N#Cc1ccc(C[C](Cl)C=O)cc1 + [H],3.697
propynyl,CC#CCC(Cl)C=O,CC#CC[C](Cl)C=O + [H],3.763
chloromethyl,O=CC(Cl)CCCl,O=C[C](Cl)CCCl + [H],3.765
amino,NCC(Cl)C=O,NC[C](Cl)C=O + [H],3.777
hydroxy,O=CC(Cl)CO,O=C[C](Cl)CO + [H],3.822

Deprotonation enthalpy:

substituent,molecule,product,deprotonation enthalpy (eV)
nitro,O=[N+]([O-])CNCc1ccccc1,O=[N+]([O-])[CH-]NCc1ccccc1,15.382
formyl,O=CCNCc1ccccc1,O=C[CH-]NCc1ccccc1,15.539
acetyl,CC(=O)CNCc1ccccc1,CC(=O)[CH-]NCc1ccccc1,15.641
carboxy,O=C(O)CNCc1ccccc1,O=C(O)[CH-]NCc1ccccc1,15.818
methylsulfonyl,CS(=O)(=O)CNCc1ccccc1,CS(=O)(=O)[CH-]NCc1ccccc1,15.929
methoxycarbonyl,COC(=O)CNCc1ccccc1,COC(=O)[CH-]NCc1ccccc1,15.937
cyano,N#CCNCc1ccccc1,N#C[CH-]NCc1ccccc1,16.095
carbamoyl,NC(=O)CNCc1ccccc1,NC(=O)[CH-]NCc1ccccc1,16.107